Computed geometry and vibrations (gas phase, Å, at the energy minimum):

OC[C@@H]1C[C@H]1B(O)O, C4H9BO3

Vibrational wavenumbers, cm⁻¹: 47, 94, 135, 161, 245, 314, 347, 390, 469, 508, 513, 566, 676, 766, 795, 888, 921, 974, 986, 1015, 1030, 1069, 1077, 1104, 1131, 1178, 1224, 1238, 1268, 1345, 1394, 1420, 1425, 1470, 1506, 1516, 2997, 3098, 3126, 3146, 3176, 3240, 3830, 3864, 3899
Zero-point energy: 88.0 kcal/mol
Entropy at 298.15 K (vibrations below 60 cm^-1 counted as 60): 385.7 J/(mol K)
Rotational constants (GHz): 3.431, 1.138, 1.014

17
OC[C@@H]1C[C@H]1B(O)O
O -1.2301 1.8194 1.6850
C 0.0279 1.1658 1.7526
C 0.0715 -0.0846 0.9295
C 1.3648 -0.5362 0.3608
C 0.3190 0.0642 -0.5688
B -0.4319 -0.8748 -1.5462
O -0.6920 -2.1518 -1.1456
O -0.8584 -0.5014 -2.7929
H -1.4727 1.8767 0.7582
H 0.1848 0.9398 2.8061
H 0.8324 1.8370 1.4297
H -0.6347 -0.8547 1.2088
H 1.5397 -1.5977 0.2800
H 2.2390 0.0666 0.5599
H 0.5381 1.0788 -0.8851
H -1.1672 -2.6472 -1.8154
H -0.6302 0.4000 -3.0166

C=CC/C=C/CC1CC1, C9H14

Vibrational wavenumbers, cm⁻¹: 32, 60, 89, 106, 119, 234, 282, 299, 379, 404, 443, 527, 662, 774, 800, 823, 843, 883, 915, 934, 936, 952, 988, 999, 1021, 1047, 1072, 1076, 1095, 1125, 1143, 1177, 1203, 1225, 1238, 1274, 1293, 1314, 1324, 1330, 1371, 1419, 1456, 1472, 1482, 1484, 1518, 1690, 1721, 3015, 3028, 3067, 3075, 3128, 3136, 3140, 3140, 3146, 3151, 3160, 3226, 3235, 3240
Zero-point energy: 128.6 kcal/mol
Entropy at 298.15 K (vibrations below 60 cm^-1 counted as 60): 419.6 J/(mol K)
Rotational constants (GHz): 5.030, 0.523, 0.512

23
C=CC/C=C/CC1CC1
C -3.7339 0.9479 -2.2005
C -2.7870 1.0516 -1.2699
C -2.5444 0.0401 -0.1878
C -1.1939 -0.6015 -0.3260
C -0.2051 -0.4792 0.5598
C 1.1559 -1.0841 0.4030
C 2.2388 -0.0341 0.3532
C 3.6313 -0.3813 0.7894
C 2.7771 0.5215 1.6403
H -4.4126 0.1049 -2.2169
H -3.8552 1.6993 -2.9672
H -2.1154 1.9034 -1.2840
H -2.6077 0.5219 0.7904
H -3.3275 -0.7202 -0.2319
H -1.0273 -1.1821 -1.2290
H -0.3698 0.1160 1.4540
H 1.3639 -1.7488 1.2473
H 1.1822 -1.6969 -0.5005
H 2.1531 0.6663 -0.4672
H 3.8032 -1.3873 1.1435
H 4.4591 0.0614 0.2578
H 2.3819 0.1122 2.5591
H 3.0333 1.5687 1.6830